Enthalpies of isomers of C9H11NO (computed, gas phase, 298.15 K, ±0.2 kcal/mol):

{"isomer": "C#CC/C(=C\\C(N)=O)C1CC1", "relative_enthalpy_kcal_per_mol": 0.0}
{"isomer": "C#CC/C(=C/C(N)=O)C1CC1", "relative_enthalpy_kcal_per_mol": 1.3}